Computed acidities (gas phase, 298.15 K, ±0.5 kcal/mol)

[N-]=[N+]=NC(=O)CBr

{"ion_formed": "[N-]=[N+]=NC(=O)[CH-]Br", "atom": "C", "deprotonation_enthalpy_kcal_per_mol": 347.8}

NC(=O)c1nc2ccccc2[nH]1

{"ion_formed": "NC(=O)c1nc2ccccc2[n-]1", "atom": "N", "deprotonation_enthalpy_kcal_per_mol": 338.0}
{"ion_formed": "[NH-]C(=O)c1nc2ccccc2[nH]1", "atom": "N", "deprotonation_enthalpy_kcal_per_mol": 351.9}

[N-]=[N+]=NCC(=O)OCO

{"ion_formed": "[N-]=[N+]=N[CH-]C(=O)OCO", "atom": "C", "deprotonation_enthalpy_kcal_per_mol": 349.5}

CC(=O)c1cnc(C#N)cn1

{"ion_formed": "[CH2-]C(=O)c1cnc(C#N)cn1", "atom": "C", "deprotonation_enthalpy_kcal_per_mol": 346.2}

C#Cc1ccccc1Cc1ccccc1

{"ion_formed": "[C-]#Cc1ccccc1Cc1ccccc1", "atom": "C", "deprotonation_enthalpy_kcal_per_mol": 366.2}

O=C1CC(Br)CCN1O

{"ion_formed": "O=C1CC(Br)CCN1[O-]", "atom": "O", "deprotonation_enthalpy_kcal_per_mol": 355.1}

COC(=O)CNS(=O)(=O)CF

{"ion_formed": "COC(=O)C[N-]S(=O)(=O)CF", "atom": "N", "deprotonation_enthalpy_kcal_per_mol": 339.4}
{"ion_formed": "COC(=O)[CH-]NS(=O)(=O)CF", "atom": "C", "deprotonation_enthalpy_kcal_per_mol": 348.5}
{"ion_formed": "COC(=O)CNS(=O)(=O)[CH-]F", "atom": "C", "deprotonation_enthalpy_kcal_per_mol": 365.6}

N#CCC1CC(=O)N1

{"ion_formed": "N#CCC1CC(=O)[N-]1", "atom": "N", "deprotonation_enthalpy_kcal_per_mol": 346.5}
{"ion_formed": "N#C[CH-]C1CC(=O)N1", "atom": "C", "deprotonation_enthalpy_kcal_per_mol": 357.4}
{"ion_formed": "N#CCC1[CH-]C(=O)N1", "atom": "C", "deprotonation_enthalpy_kcal_per_mol": 362.6}

CC(C)C1CC(S(C)(=O)=O)Cc2nccnc21

{"ion_formed": "[CH2-]S(=O)(=O)C1Cc2nccnc2C(C(C)C)C1", "atom": "C", "deprotonation_enthalpy_kcal_per_mol": 361.0}
{"ion_formed": "CC(C)C1C[C-](S(C)(=O)=O)Cc2nccnc21", "atom": "C", "deprotonation_enthalpy_kcal_per_mol": 362.5}

CS(=O)(=O)c1cccc(CCC(=O)O)c1

{"ion_formed": "CS(=O)(=O)c1cccc(CCC(=O)[O-])c1", "atom": "O", "deprotonation_enthalpy_kcal_per_mol": 332.2}
{"ion_formed": "CS(=O)(=O)c1cccc(C[CH-]C(=O)O)c1", "atom": "C", "deprotonation_enthalpy_kcal_per_mol": 354.0}
{"ion_formed": "[CH2-]S(=O)(=O)c1cccc(CCC(=O)O)c1", "atom": "C", "deprotonation_enthalpy_kcal_per_mol": 362.3}